Geometry (computed, gas phase, Å, at the energy minimum):

30
C10H19N
H 0.098 1.906 -1.610
C 2.127 -0.793 -1.099
H 0.204 -1.752 -0.969
H -0.107 0.191 -1.934
H 1.707 2.042 0.815
C -0.498 0.752 0.150
C -2.645 0.523 -0.881
C 0.821 -1.286 1.022
H 3.135 -0.954 -0.707
H 2.160 -1.014 -2.168
C 1.805 0.971 0.627
H 0.325 0.482 2.159
H -2.216 0.562 -1.879
C 1.742 0.672 -0.873
H -3.545 -0.088 -0.919
H -2.933 1.546 -0.588
C 1.137 -1.730 -0.407
H -1.697 -0.632 2.083
H 2.729 0.625 1.093
H 1.525 -2.750 -0.402
C -2.351 -0.151 1.360
H -3.259 -0.745 1.272
N -1.704 -0.064 0.060
H -0.037 -1.849 1.388
C 0.254 0.910 -1.198
H -0.780 1.761 0.505
C 0.569 0.222 1.128
H -2.625 0.843 1.749
H 2.394 1.322 -1.456
H 1.664 -1.523 1.679

Structure: CN(C)[C@@H]1C[C@@H]2CCC[C@H]1C2